**Computed conformers (gas phase, atoms numbered as in the SMILES, hydrogens last, ±0.1 kcal/mol)**

**c1cnc2c3c(nnc2n1)CCCCC3**

| conformer | shape | relative energy (kcal/mol) |
| --- | --- | --- |
| 1 | differs in other angles | 0.00 |
| 2 | differs in other angles | 2.79 |
| 3 | differs in other angles | 3.11 |

**c1cnc2c3c(sc2c1)CCNCC3**

| conformer | shape | relative energy (kcal/mol) |
| --- | --- | --- |
| 1 | differs in other angles | 0.00 |
| 2 | differs in other angles | 2.80 |

**c1cnc2cc(CNc3cnon3)ccc2c1**

| conformer | shape | relative energy (kcal/mol) |
| --- | --- | --- |
| 1 | C5-C6-C7-N8 -95°; C6-C7-N8-C9 -80°; C7-N8-C9-C10 168° | 0.00 |
| 2 | C5-C6-C7-N8 -93°; C6-C7-N8-C9 -79°; C7-N8-C9-C10 166° | 0.00 |
| 3 | C5-C6-C7-N8 -117°; C6-C7-N8-C9 -177°; C7-N8-C9-C10 -170° | 0.01 |
| 4 | C5-C6-C7-N8 90°; C6-C7-N8-C9 78°; C7-N8-C9-C10 -165° | 0.03 |
| 5 | C5-C6-C7-N8 139°; C6-C7-N8-C9 -74°; C7-N8-C9-C10 29° | 0.63 |

**c1cnc2cc(CNc3nnc4ccccc4n3)nnc2c1**

| conformer | shape | relative energy (kcal/mol) |
| --- | --- | --- |
| 1 | C5-C6-C7-N8 108°; C6-C7-N8-C9 -70°; C7-N8-C9-N10 167° | 0.00 |
| 2 | C5-C6-C7-N8 102°; C6-C7-N8-C9 -76°; C7-N8-C9-N10 167° | 0.06 |
| 3 | C5-C6-C7-N8 5°; C6-C7-N8-C9 74°; C7-N8-C9-N10 -175° | 0.64 |
| 4 | C5-C6-C7-N8 -152°; C6-C7-N8-C9 171°; C7-N8-C9-N10 172° | 0.96 |
| 5 | C5-C6-C7-N8 108°; C6-C7-N8-C9 -69°; C7-N8-C9-N10 -18° | 1.15 |

**c1cnc2cc(CO[C@H]3S[C@H]4OCN[C@@H]5CCC[C@]534)cnc2c1**

| conformer | shape | relative energy (kcal/mol) |
| --- | --- | --- |
| 1 | C5-C6-C7-O8 117°; C6-C7-O8-C9 180°; C7-O8-C9-S10 70° | 0.00 |
| 2 | C5-C6-C7-O8 -64°; C6-C7-O8-C9 -69°; C7-O8-C9-S10 81° | 0.46 |
| 3 | C5-C6-C7-O8 -29°; C6-C7-O8-C9 -72°; C7-O8-C9-S10 151° | 3.09 |
| 4 | C5-C6-C7-O8 -17°; C6-C7-O8-C9 176°; C7-O8-C9-S10 69° | 3.20 |
| 5 | C5-C6-C7-O8 48°; C6-C7-O8-C9 67°; C7-O8-C9-S10 70° | 3.20 |

**c1cnc2cc(CO[C@H]3S[C@@H]4OCN[C@H]5CCC[C@]435)cnc2c1**

| conformer | shape | relative energy (kcal/mol) |
| --- | --- | --- |
| 1 | C5-C6-C7-O8 129°; C6-C7-O8-C9 175°; C7-O8-C9-S10 74° | 0.00 |
| 2 | C5-C6-C7-O8 5°; C6-C7-O8-C9 -180°; C7-O8-C9-S10 72°; S10 on C11 axial; C16 on C15 equatorial; C18 on C19 axial; C9 on C19 axial | 0.25 |
| 3 | C5-C6-C7-O8 118°; C6-C7-O8-C9 173°; C7-O8-C9-S10 72°; S10 on C11 axial; C16 on C15 equatorial; C18 on C19 axial; C9 on C19 axial | 0.30 |
| 4 | C5-C6-C7-O8 -8°; C6-C7-O8-C9 175°; C7-O8-C9-S10 71°; S10 on C11 axial; C16 on C15 equatorial; C18 on C19 axial; C9 on C19 axial | 0.30 |
| 5 | C5-C6-C7-O8 125°; C6-C7-O8-C9 175°; C7-O8-C9-S10 72°; S10 on C11 axial; C16 on C15 equatorial; C18 on C19 axial; C9 on C19 axial | 0.31 |